Calculated positions (Å), relaxed molecules. Atoms in the order of the SMILES, hydrogens last

atom x y z
C1 1.570 1.899 2.470
C2 0.647 1.055 1.632
O3 -0.110 0.240 2.104
C4 0.709 1.291 0.124
N5 -0.249 0.539 -0.637
C6 -1.641 0.906 -0.501
C7 0.052 -0.760 -0.936
C8 -0.825 -1.719 -1.270
C9 -0.370 -3.067 -1.669
F10 -0.911 -4.029 -0.901
F11 -0.724 -3.370 -2.933
F12 0.961 -3.216 -1.597
H13 2.584 1.875 2.072
H14 1.561 1.546 3.496
H15 1.236 2.938 2.442
H16 1.718 1.045 -0.213
H17 0.574 2.360 -0.063
H18 -1.710 1.977 -0.326
H19 -2.120 0.378 0.328
H20 -2.169 0.675 -1.426
H21 1.110 -0.990 -0.924
H22 -1.894 -1.575 -1.275

Bonds of each atom but hydrogen, with their lengths:
C1: C2 1.505, H13 1.090, H14 1.085, H15 1.092
C2: C1 1.505, O3 1.208, C4 1.528
O3: C2 1.208
C4: C2 1.528, N5 1.436, H16 1.092, H17 1.094
N5: C4 1.436, C6 1.446, C7 1.367
C6: N5 1.446, H18 1.087, H19 1.093, H20 1.090
C7: N5 1.367, C8 1.342, H21 1.083
C8: C7 1.342, C9 1.478, H22 1.079
C9: C8 1.478, F10 1.345, F11 1.347, F12 1.341
F10: C9 1.345
F11: C9 1.347
F12: C9 1.341

Double bonds: C2=O3, C7=C8

SMILES: CC(=O)CN(C)/C=C/C(F)(F)F


atom x y z
C1 1.622 -2.422 1.236
C2 0.143 -2.616 0.939
C3 -0.374 -1.670 -0.117
O4 -0.251 -0.330 0.405
C5 -0.649 0.642 -0.417
O6 -1.074 0.436 -1.531
C7 -0.531 1.989 0.247
C8 -0.196 3.186 -0.635
N9 -0.668 3.150 -1.900
O10 0.411 4.128 -0.165
H11 1.816 -1.418 1.609
H12 1.964 -3.133 1.986
H13 2.220 -2.568 0.338
H14 -0.448 -2.491 1.846
H15 -0.038 -3.632 0.581
H16 0.205 -1.735 -1.038
H17 -1.420 -1.852 -0.358
H18 0.203 1.951 1.045
H19 -1.500 2.197 0.709
H20 -1.022 2.285 -2.273
H21 -0.412 3.907 -2.507

Bonds of each atom but hydrogen, with their lengths:
C1: C2 1.521, H11 1.088, H12 1.089, H13 1.089
C2: C1 1.521, C3 1.509, H14 1.090, H15 1.092
C3: C2 1.509, O4 1.443, H16 1.090, H17 1.089
O4: C3 1.443, C5 1.334
C5: O4 1.334, O6 1.210, C7 1.506
O6: C5 1.210
C7: C5 1.506, C8 1.524, H18 1.085, H19 1.093
C8: C7 1.524, N9 1.351, O10 1.215
N9: C8 1.351, H20 1.006, H21 1.004
O10: C8 1.215

Double bonds: C5=O6, C8=O10

SMILES: CCCOC(=O)CC(N)=O


atom x y z
C1 -1.894 1.918 -0.687
S2 -0.206 1.417 -1.041
O3 0.615 2.647 -1.088
C4 0.066 0.764 0.623
O5 -0.684 -0.398 0.991
C6 0.709 -0.522 0.820
O7 1.131 -1.196 -0.319
C8 1.315 -2.530 -0.157
F9 1.692 -3.026 -1.313
F10 2.257 -2.791 0.751
F11 0.206 -3.142 0.242
H12 -2.480 1.036 -0.433
H13 -2.278 2.381 -1.593
H14 -1.880 2.639 0.128
H15 0.154 1.558 1.361
H16 1.275 -0.755 1.712

Bonds of each atom but hydrogen, with their lengths:
C1: S2 1.796, H12 1.089, H13 1.088, H14 1.088
S2: C1 1.796, O3 1.480, C4 1.808
O3: S2 1.480
C4: S2 1.808, O5 1.431, C6 1.451, H15 1.088
O5: C4 1.431, C6 1.409
C6: C4 1.451, O5 1.409, O7 1.389, H16 1.082
O7: C6 1.389, C8 1.356
C8: O7 1.356, F9 1.313, F10 1.334, F11 1.328
F9: C8 1.313
F10: C8 1.334
F11: C8 1.328

Double bond: S2=O3

SMILES: C[S@@](=O)[C@H]1O[C@H]1OC(F)(F)F


atom x y z
C1 0.348 1.656 0.356
C2 0.554 0.164 0.577
C3 0.210 -0.235 2.008
C4 -0.302 -0.659 -0.365
O5 0.136 -0.334 -1.700
N6 -0.581 -1.005 -2.695
O7 -1.455 -1.758 -2.342
O8 -0.214 -0.729 -3.803
H9 -0.699 1.921 0.520
H10 0.620 1.952 -0.654
H11 0.951 2.232 1.056
H12 1.600 -0.085 0.382
H13 -0.836 -0.012 2.226
H14 0.822 0.324 2.714
H15 0.375 -1.298 2.181
H16 -0.174 -1.727 -0.199
H17 -1.357 -0.406 -0.261

Bonds of each atom but hydrogen, with their lengths:
C1: C2 1.522, H9 1.092, H10 1.087, H11 1.089
C2: C1 1.522, C3 1.525, C4 1.516, H12 1.093
C3: C2 1.525, H13 1.091, H14 1.089, H15 1.090
C4: C2 1.516, O5 1.442, H16 1.088, H17 1.090
O5: C4 1.442, N6 1.398
N6: O5 1.398, O7 1.206, O8 1.199
O7: N6 1.206
O8: N6 1.199

Double bond: N6=O7

SMILES: CC(C)CO[N+](=O)[O-]


atom x y z
C1 3.155 1.181 -1.634
C2 2.041 0.967 -1.224
C3 0.703 0.623 -0.739
C4 0.102 -0.468 -1.629
O5 0.900 -1.635 -1.657
C6 0.767 0.181 0.735
C7 -0.566 -0.012 1.302
C8 -1.678 -0.159 1.746
C9 -3.014 -0.348 2.303
H10 4.132 1.400 -1.987
H11 0.063 1.505 -0.810
H12 -0.862 -0.765 -1.222
H13 -0.048 -0.070 -2.636
H14 1.761 -1.387 -2.003
H15 1.335 -0.748 0.793
H16 1.309 0.932 1.309
H17 -3.708 -0.687 1.536
H18 -3.395 0.582 2.721
H19 -2.995 -1.094 3.096

Bonds of each atom but hydrogen, with their lengths:
C1: C2 1.206, H10 1.062
C2: C1 1.206, C3 1.464
C3: C2 1.464, C4 1.531, C6 1.540, H11 1.092
C4: C3 1.531, O5 1.414, H12 1.088, H13 1.093
O5: C4 1.414, H14 0.960
C6: C3 1.540, C7 1.461, H15 1.090, H16 1.090
C7: C6 1.461, C8 1.206
C8: C7 1.206, C9 1.460
C9: C8 1.460, H17 1.089, H18 1.088, H19 1.089

Triple bonds: C1#C2, C7#C8

SMILES: C#C[C@@H](CO)CC#CC


atom x y z
C1 1.680 1.706 0.543
Si2 0.628 0.166 0.559
C3 1.684 -1.344 0.842
C4 -0.673 0.297 1.893
C5 -0.218 0.013 -1.098
C6 -1.526 0.701 -1.390
C7 -1.503 -0.795 -1.226
C8 -1.679 -1.612 -2.396
N9 -1.804 -2.263 -3.346
H10 2.183 1.845 1.501
H11 2.447 1.652 -0.231
H12 1.075 2.592 0.352
H13 2.453 -1.438 0.074
H14 2.186 -1.290 1.810
H15 1.084 -2.255 0.827
H16 -0.191 0.385 2.868
H17 -1.308 1.175 1.763
H18 -1.317 -0.583 1.930
H19 0.428 -0.083 -1.963
H20 -1.690 1.079 -2.387
H21 -2.003 1.262 -0.599
H22 -1.936 -1.208 -0.327

Bonds of each atom but hydrogen, with their lengths:
C1: Si2 1.865, H10 1.091, H11 1.091, H12 1.090
Si2: C1 1.865, C3 1.864, C4 1.868, C5 1.867
C3: Si2 1.864, H13 1.091, H14 1.092, H15 1.091
C4: Si2 1.868, H16 1.091, H17 1.091, H18 1.091
C5: Si2 1.867, C6 1.506, C7 1.523, H19 1.084
C6: C5 1.506, C7 1.505, H20 1.079, H21 1.081
C7: C5 1.523, C6 1.505, C8 1.438, H22 1.080
C8: C7 1.438, N9 1.158
N9: C8 1.158

Triple bond: C8#N9

SMILES: C[Si](C)(C)[C@@H]1C[C@H]1C#N